Computed positions (Å) and forces (eV/Å, ±0.009), a distorted molecule. Atoms in the order of the SMILES, hydrogens last

C[C@H](O)O[N+](=O)[O-]

Energy above the relaxed shape: 3.030 eV

| atom | x (Å) | y (Å) | z (Å) | Fx (eV/Å) | Fy (eV/Å) | Fz (eV/Å) |
| --- | --- | --- | --- | --- | --- | --- |
| C1 | 1.696 | 0.390 | 0.174 | -1.030 | -5.023 | 0.343 |
| C2 | 0.082 | 0.262 | 0.491 | 5.831 | 5.125 | -9.262 |
| O3 | -0.197 | -0.262 | 1.548 | -3.887 | -1.954 | 5.302 |
| O4 | -0.392 | -0.506 | -0.890 | 2.554 | -1.909 | -0.702 |
| N5 | -1.689 | -0.642 | -1.096 | 1.913 | 9.356 | 11.696 |
| O6 | -2.314 | 0.107 | -0.218 | -0.066 | -1.266 | -0.963 |
| O7 | -2.185 | -1.226 | -1.863 | -3.629 | -6.636 | -8.638 |
| H8 | 1.857 | 0.707 | -0.870 | -0.215 | -0.312 | 0.567 |
| H9 | 2.270 | 1.017 | 0.856 | -0.536 | -0.062 | 0.207 |
| H10 | 2.056 | -0.826 | 0.323 | -0.479 | 3.537 | -0.575 |
| H11 | -0.175 | 1.236 | 0.025 | -1.398 | -0.223 | 1.832 |
| H12 | -1.165 | -0.054 | 1.686 | 0.940 | -0.631 | 0.191 |